Calculated positions (Å), a relaxed molecule. Atoms in the order of the SMILES, hydrogens last

atom x y z
C1 -1.575 2.445 0.960
C2 -1.944 2.013 -0.246
C3 -1.830 0.592 -0.733
C4 -1.466 -0.417 0.319
C5 -0.266 -0.843 0.754
N6 1.029 -0.472 0.430
C7 1.278 0.445 -0.661
C8 2.023 -1.523 0.572
N9 2.069 -2.547 -0.456
H10 -1.681 3.485 1.233
H11 -1.164 1.766 1.695
H12 -2.351 2.722 -0.958
H13 -1.135 0.571 -1.572
H14 -2.795 0.306 -1.159
H15 -2.303 -0.837 0.861
H16 -0.278 -1.589 1.541
H17 2.326 0.740 -0.629
H18 1.073 0.011 -1.646
H19 0.671 1.339 -0.539
H20 3.004 -1.049 0.614
H21 1.845 -2.013 1.529
H22 1.166 -2.994 -0.551
H23 2.305 -2.150 -1.354

Bonds of each atom but hydrogen, with their lengths:
C1: C2 1.333, H10 1.080, H11 1.082
C2: C1 1.333, C3 1.506, H12 1.084
C3: C2 1.506, C4 1.502, H13 1.090, H14 1.093
C4: C3 1.502, C5 1.346, H15 1.082
C5: C4 1.346, N6 1.386, H16 1.084
N6: C5 1.386, C7 1.447, C8 1.454
C7: N6 1.447, H17 1.089, H18 1.096, H19 1.087
C8: N6 1.454, N9 1.452, H20 1.090, H21 1.090
N9: C8 1.452, H22 1.012, H23 1.010

Double bonds: C1=C2, C4=C5

C4=C5 Z: C3 and N6 on the same side

SMILES: C=CC/C=C\N(C)CN